Calculated conformers of N=C(CCN)C(N)=O (isolated molecules, atoms numbered as in the SMILES, hydrogens last, machine-learned potential, ±0.1 kcal/mol)

conformer: shape | ΔE (kcal/mol)
1: N1-C2-C3-C4 -22°; C2-C3-C4-N5 65°; C3-C4-N5-H14 180°; N1-C2-C6-N7 -3°; C2-C6-N7-H16 3°; hydrogen bond N1-H···N5 2.16 Å | 0.00
2: N1-C2-C3-C4 -95°; C2-C3-C4-N5 61°; C3-C4-N5-H14 -73°; N1-C2-C6-N7 -2°; C2-C6-N7-H16 179° | 0.42
3: N1-C2-C3-C4 -90°; C2-C3-C4-N5 -49°; C3-C4-N5-H14 -173°; N1-C2-C6-N7 6°; C2-C6-N7-H16 -1° | 0.98
4: N1-C2-C3-C4 96°; C2-C3-C4-N5 -68°; C3-C4-N5-H14 164°; N1-C2-C6-N7 3°; C2-C6-N7-H16 -178° | 1.18
5: N1-C2-C3-C4 -103°; C2-C3-C4-N5 -178°; C3-C4-N5-H14 -175°; N1-C2-C6-N7 3°; C2-C6-N7-H16 -177° | 1.31